Computed isomers (gas phase, 298.15 K):

**C13H14O4 (±1.1 kJ/mol)**

{"isomer": "CC(=O)O/C(O)=C/C(=O)CCc1ccccc1", "delta_h_relative_to_the_lowest_isomer_listed_kj_per_mol": 0}
{"isomer": "CC(=O)O/C(O)=C\\C(=O)CCc1ccccc1", "delta_h_relative_to_the_lowest_isomer_listed_kj_per_mol": 41}

**C2H4ClO4P (±0.8 kJ/mol)**

{"isomer": "O=P(O)(O)O/C=C\\Cl", "delta_h_relative_to_the_lowest_isomer_listed_kj_per_mol": 0}
{"isomer": "O=P(O)(O)O/C=C/Cl", "delta_h_relative_to_the_lowest_isomer_listed_kj_per_mol": 4}

**C10H12N2O (±1 kJ/mol)**

{"isomer": "NC(=O)C/N=C/Cc1ccccc1", "delta_h_relative_to_the_lowest_isomer_listed_kj_per_mol": 0}
{"isomer": "NC(=O)C/N=C\\Cc1ccccc1", "delta_h_relative_to_the_lowest_isomer_listed_kj_per_mol": 9}

**C4H8F2O2S (±1.7 kJ/mol)**

{"isomer": "C[S@@](=O)[C@H](O)CC(F)F", "delta_h_relative_to_the_lowest_isomer_listed_kj_per_mol": 0}
{"isomer": "FC(F)COCOCS", "delta_h_relative_to_the_lowest_isomer_listed_kj_per_mol": 24}